Calculated conformers (gas phase, atoms numbered as in the SMILES, hydrogens last, from a machine-learned potential, ±0.1 kcal/mol)

N#CNC(=S)NC1CCC1:

| conformer | shape | ΔE (kcal/mol) |
| --- | --- | --- |
| 1 | C2-N3-C4-S5 -179°; N3-C4-N6-C7 -179°; C4-N6-C7-C8 -172° | 0.00 |
| 2 | C2-N3-C4-S5 -179°; N3-C4-N6-C7 -179°; C4-N6-C7-C8 -79° | 1.40 |
| 3 | C2-N3-C4-S5 180°; N3-C4-N6-C7 -180°; C4-N6-C7-C8 -56° | 2.42 |
| 4 | C2-N3-C4-S5 146°; N3-C4-N6-C7 -18°; C4-N6-C7-C8 -140° | 3.99 |

N#CNC(=S)N[C@H]1CO1:

| conformer | shape | ΔE (kcal/mol) |
| --- | --- | --- |
| 1 | C2-N3-C4-S5 -180°; N3-C4-N6-C7 177°; C4-N6-C7-C8 -172° | 0.00 |
| 2 | C2-N3-C4-S5 1°; N3-C4-N6-C7 27°; C4-N6-C7-C8 -141°; hydrogen bond N3-H···O9 2.07 Å | 3.11 |
| 3 | C2-N3-C4-S5 147°; N3-C4-N6-C7 -22°; C4-N6-C7-C8 128° | 3.98 |
| 4 | C2-N3-C4-S5 154°; N3-C4-N6-C7 -25°; C4-N6-C7-C8 -125° | 4.78 |
| 5 | C2-N3-C4-S5 -2°; N3-C4-N6-C7 180°; C4-N6-C7-C8 100° | 4.99 |

N#CNC(=S)NC=O:

| conformer | shape | ΔE (kcal/mol) |
| --- | --- | --- |
| 1 | C2-N3-C4-S5 0°; N3-C4-N6-C7 1°; C4-N6-C7-O8 0°; hydrogen bond N3-H···O8 1.82 Å | 0.00 |
| 2 | C2-N3-C4-S5 -179°; N3-C4-N6-C7 -180°; C4-N6-C7-O8 -179° | 2.75 |
| 3 | C2-N3-C4-S5 0°; N3-C4-N6-C7 -180°; C4-N6-C7-O8 180° | 6.82 |
| 4 | C2-N3-C4-S5 -148°; N3-C4-N6-C7 30°; C4-N6-C7-O8 170° | 6.98 |

N#CNC(=S)NCCl:

| conformer | shape | ΔE (kcal/mol) |
| --- | --- | --- |
| 1 | C2-N3-C4-S5 -180°; N3-C4-N6-C7 180°; C4-N6-C7-Cl8 -179° | 0.00 |
| 2 | C2-N3-C4-S5 2°; N3-C4-N6-C7 9°; C4-N6-C7-Cl8 -76° | 2.67 |
| 3 | C2-N3-C4-S5 148°; N3-C4-N6-C7 -38°; C4-N6-C7-Cl8 -69° | 2.98 |
| 4 | C2-N3-C4-S5 0°; N3-C4-N6-C7 -180°; C4-N6-C7-Cl8 179° | 4.93 |